## Proton affinities (computed, isolated molecules, 298.15 K, ±0.4 kcal/mol)

### COc1cnnc(F)n1

| ion formed | atom | proton affinity (kcal/mol) |
| --- | --- | --- |
| COc1cn[nH+]c(F)n1 | N | 211.2 |
| COc1c[nH+]nc(F)n1 | N | 206.0 |
| COc1cnnc(F)[nH+]1 | N | 191.8 |
| C[OH+]c1cnnc(F)n1 | O | 160.4 |

### COc1cnnnc1Br

| ion formed | atom | proton affinity (kcal/mol) |
| --- | --- | --- |
| COc1cn[nH+]nc1Br | N | 216.1 |
| COc1cnn[nH+]c1Br | N | 209.3 |
| COc1c[nH+]nnc1Br | N | 209.0 |
| C[OH+]c1cnnnc1Br | O | 165.5 |

### COc1cnno1

| ion formed | atom | proton affinity (kcal/mol) |
| --- | --- | --- |
| COc1c[nH+]no1 | N | 198.0 |
| COc1cn[nH+]o1 | N | 193.7 |

### COc1cnns1

| ion formed | atom | proton affinity (kcal/mol) |
| --- | --- | --- |
| COc1c[nH+]ns1 | N | 212.2 |
| COc1cn[nH+]s1 | N | 209.4 |
| C[OH+]c1cnns1 | O | 164.3 |

### COc1cnoc1

| ion formed | atom | proton affinity (kcal/mol) |
| --- | --- | --- |
| COc1c[nH+]oc1 | N | 205.0 |
| C[OH+]c1cnoc1 | O | 171.9 |

### COc1cnoc1Cl

| ion formed | atom | proton affinity (kcal/mol) |
| --- | --- | --- |
| COc1c[nH+]oc1Cl | N | 202.9 |
| C[OH+]c1cnoc1Cl | O | 172.9 |